Heats of reaction, calculated (gas phase, 298.15 K, ±0.7 kcal/mol)

reaction                                                                                                     type                                              heat of reaction (kcal/mol)
CS(=O)(=O)C(CBr)CCO ⇌ C=CC(CBr)S(C)(=O)=O + water, O                                                         loss of water                                     11.2
CS(=O)(=O)C(CBr)CCO + chlorine, ClCl ⇌ CS(=O)(=O)C(CBr)CC(O)Cl + hydrogen chloride, Cl                       chlorination of a saturated carbon                -31.7
CS(=O)(=O)C(CBr)CCO + methane, C ⇌ 1-propanol, CCCO + CS(=O)(=O)CCBr                                         exchange of groups with methane                   6.5
CS(=O)(=O)C(CBr)CCO + ammonia, N ⇌ CS(=O)(=O)C(CN)CCO + hydrogen bromide, Br                                 exchange of bromine for amino                     4.4
CS(=O)(=O)C(CBr)CCO ⇌ C=C(CCO)S(C)(=O)=O + hydrogen bromide, Br                                              loss of hydrogen bromide                          15.8
CS(=O)(=O)C(CBr)CCO + hydrogen chloride, Cl ⇌ CS(=O)(=O)C(CCl)CCO + hydrogen bromide, Br                     exchange of bromine for chlorine                  1.9
CS(=O)(=O)C(CBr)CCO ⇌ CS(=O)(=O)C(CBr)CC=O + hydrogen, [H][H]                                                loss of hydrogen from the alcohol                 18.2
CS(=O)(=O)C(CBr)CCO + methane, C ⇌ CCC(CBr)S(C)(=O)=O + methanol, CO                                         exchange of groups with methane                   7.0
CCc1cc2cccc(C3CC3)c2[nH]1 + nitric acid, O[N+](=O)[O-] ⇌ CCc1cc2c([N+](=O)[O-])ccc(C3CC3)c2[nH]1 + water, O  nitration of the aromatic ring with nitric acid   -32.6
CCc1cc2cccc(C3CC3)c2[nH]1 + hydrogen, [H][H] ⇌ CCCc1cccc2cc(CC)[nH]c12                                       opening of the three-membered ring with hydrogen  -35.6
CCc1cc2cccc(C3CC3)c2[nH]1 + chlorine, ClCl ⇌ CC(Cl)c1cc2cccc(C3CC3)c2[nH]1 + hydrogen chloride, Cl           chlorination of a saturated carbon                -30.5
CCc1cc2cccc(C3CC3)c2[nH]1 + hydrogen, [H][H] ⇌ CCc1cc2cccc(C(C)C)c2[nH]1                                     opening of the three-membered ring with hydrogen  -36.0
CCc1cc2cccc(C3CC3)c2[nH]1 + chlorine, ClCl ⇌ CCc1cc2c(Cl)ccc(C3CC3)c2[nH]1 + hydrogen chloride, Cl           chlorination of the aromatic ring                 -30.5
CCc1cc2cccc(C3CC3)c2[nH]1 + chlorine, ClCl ⇌ CCc1cc2cccc(C3(Cl)CC3)c2[nH]1 + hydrogen chloride, Cl           chlorination of a saturated carbon                -30.0
CCc1cc2cccc(C3CC3)c2[nH]1 + nitric acid, O[N+](=O)[O-] ⇌ CCc1[nH]c2c(C3CC3)cccc2c1[N+](=O)[O-] + water, O    nitration of the aromatic ring with nitric acid   -32.7
CCc1cc2cccc(C3CC3)c2[nH]1 + methane, C ⇌ ethane, CC + Cc1cc2cccc(C3CC3)c2[nH]1                               exchange of groups with methane                   2.4